## Electron affinities of radicals (calculated, gas phase, 298.15 K, from a machine-learned potential, ±0.02 eV)

radical                              anion                                 electron affinity (eV)
CCOc1c(CCc2cnoc2Cl)nnc(C=N[O])c1CCO  CCOc1c(CCc2cnoc2Cl)nnc(C=N[O-])c1CCO  2.742
CCOc1c(CCc2cnoc2Cl)nnc(C=NO)c1CC[O]  CCOc1c(CCc2cnoc2Cl)nnc(C=NO)c1CC[O-]  2.721
N#Cc1ccc2ccc(C[NH])cc2n1             N#Cc1ccc2ccc(C[NH-])cc2n1             1.655
[C]#CC1CCN(C(=O)OC)CC1               [C-]#CC1CCN(C(=O)OC)CC1               3.201
N#C[CH]SC(=O)CF                      N#C[CH-]SC(=O)CF                      2.256
N#CCSC(=O)[CH]F                      N#CCSC(=O)[CH-]F                      2.624
[CH2]S(=O)(=O)c1coc(C(N)=O)n1        [CH2-]S(=O)(=O)c1coc(C(N)=O)n1        2.611
CS(=O)(=O)c1coc(C([NH])=O)n1         CS(=O)(=O)c1coc(C([NH-])=O)n1         3.717
C=CC([O])OC=CO                       C=CC([O-])OC=CO                       3.432
C=CC(O)OC=C[O]                       C=CC(O)OC=C[O-]                       2.112